**Computed bond lengths and angles of CC(=O)[C@]12CCC[C@@H](B(O)O)[C@@H]1CN2 (isolated molecules, atoms numbered as in the SMILES, hydrogens last)**

bond: length (Å)
C1-C2: 1.514
C2=O3: 1.214
C2-C4: 1.526
C4-C5: 1.512
C5-C6: 1.543
C6-C7: 1.542
C7-C8: 1.558
C8-B9: 1.574
B9-O10: 1.370
B9-O11: 1.362
C8-C12: 1.512
C12-C13: 1.538
C13-N14: 1.507
C12-C4: 1.522
N14-C4: 1.500
C1-H15: 1.086
C1-H16: 1.091
C1-H17: 1.089
C5-H18: 1.091
C5-H19: 1.091
C6-H20: 1.095
C6-H21: 1.091
C7-H22: 1.092
C7-H23: 1.095
C8-H24: 1.092
O10-H25: 0.957
O11-H26: 0.960
C12-H27: 1.094
C13-H28: 1.087
C13-H29: 1.090
N14-H30: 1.015

angle: value (degrees)
C1-C2-O3: 120.5
C1-C2-C4: 115.4
O3-C2-C4: 123.9
C2-C4-C5: 111.7
C2-C4-C12: 115.6
C2-C4-N14: 105.6
C5-C4-C12: 110.0
C5-C4-N14: 125.2
C12-C4-N14: 87.1
C4-C5-C6: 104.5
C5-C6-C7: 114.8
C6-C7-C8: 114.8
C7-C8-B9: 109.8
C7-C8-C12: 102.9